Effects of one substituent (calculated, isolated molecules, 298.15 K, machine-learned potential, ±2 kJ/mol)

Bond dissociation enthalpy

substituent: molecule | product | bond dissociation enthalpy (kJ/mol)
- ethynyl: C#CCC(C)P(=O)(OC)OC | C#C[CH2] + C[CH]P(=O)(OC)OC | 318.0
- mercapto: COP(=O)(OC)C(C)CS | C[CH]P(=O)(OC)OC + [CH2]S | 339.2
- acetamido: COP(=O)(OC)C(C)CNC(C)=O | C[CH]P(=O)(OC)OC + [CH2]NC(C)=O | 350.6
- methyl: CCC(C)P(=O)(OC)OC | [CH2]C + C[CH]P(=O)(OC)OC | 358.6
- carbamoyl: COP(=O)(OC)C(C)CC(N)=O | C[CH]P(=O)(OC)OC + [CH2]C(N)=O | 359.3
- hydroxy: COP(=O)(OC)C(C)CO | C[CH]P(=O)(OC)OC + [CH2]O | 364.1
- H: COP(=O)(OC)C(C)C | C[CH]P(=O)(OC)OC + [CH3] | 365.1
- nitro: COP(=O)(OC)C(C)C[N+](=O)[O-] | C[CH]P(=O)(OC)OC + [CH2][N+](=O)[O-] | 367.7

substituent: molecule | product | bond dissociation enthalpy (kJ/mol)
- cyano: N#CCNS(=O)(=O)CO | [CH2]C#N + [NH]S(=O)(=O)CO | 331.1
- formyl: O=CCNS(=O)(=O)CO | [CH2]C=O + [NH]S(=O)(=O)CO | 349.6
- acetyl: CC(=O)CNS(=O)(=O)CO | [CH2]C(C)=O + [NH]S(=O)(=O)CO | 360.6
- dimethylamino: CN(C)CNS(=O)(=O)CO | [CH2]N(C)C + [NH]S(=O)(=O)CO | 366.3
- carbamoyl: NC(=O)CNS(=O)(=O)CO | [CH2]C(N)=O + [NH]S(=O)(=O)CO | 374.5
- ethyl: CCCNS(=O)(=O)CO | [CH2]CC + [NH]S(=O)(=O)CO | 380.1
- nitro: O=[N+]([O-])CNS(=O)(=O)CO | [CH2][N+](=O)[O-] + [NH]S(=O)(=O)CO | 380.8
- isopropyl: CC(C)CNS(=O)(=O)CO | [CH2]C(C)C + [NH]S(=O)(=O)CO | 382.3

Deprotonation enthalpy

substituent: molecule | product | deprotonation enthalpy (kJ/mol)
- nitro: NCCOC[N+](=O)[O-] | NCCO[CH-][N+](=O)[O-] | 1477.4
- formyl: NCCOCC=O | NCCO[CH-]C=O | 1491.2
- acetyl: CC(=O)COCCN | CC(=O)[CH-]OCCN | 1504.8
- carboxy: NCCOCC(=O)O | NCCO[CH-]C(=O)O | 1530.7
- methylsulfonyl: CS(=O)(=O)COCCN | CS(=O)(=O)[CH-]OCCN | 1532.5
- methoxycarbonyl: COC(=O)COCCN | COC(=O)[CH-]OCCN | 1534.3
- cyano: N#CCOCCN | N#C[CH-]OCCN | 1553.3
- carbamoyl: NCCOCC(N)=O | NCCO[CH-]C(N)=O | 1561.5